## Proton affinities of NCC=CCC(N)=O, computed (isolated molecules, 298.15 K, machine-learned potential, ±1.9 kJ/mol)

{"ion_formed": "NC(=O)CC=CC[NH3+]", "atom": "N", "proton_affinity_kj_per_mol": 988.1}
{"ion_formed": "NCC=CCC(N)=[OH+]", "atom": "O", "proton_affinity_kj_per_mol": 907.9}